**Effects of one substituent (computed, isolated molecules, 298.15 K, ±0.5 kcal/mol)**

Bond dissociation enthalpy

substituent          molecule                       product                               bond dissociation enthalpy (kcal/mol)
H                    CN(C)Cc1ccccc1                 [CH2]N(C)C + [c]1ccccc1               94.9
4-methoxyphenyl      COc1ccc(-c2cccc(CN(C)C)c2)cc1  COc1ccc(-c2c[c]ccc2)cc1 + [CH2]N(C)C  95.1
bromo                CN(C)Cc1cccc(Br)c1             [CH2]N(C)C + Brc1c[c]ccc1             95.4
dimethoxyphosphoryl  COP(=O)(OC)c1cccc(CN(C)C)c1    COP(=O)(OC)c1c[c]ccc1 + [CH2]N(C)C    95.5
carboxy              CN(C)Cc1cccc(C(=O)O)c1         [CH2]N(C)C + O=C(O)c1c[c]ccc1         95.6
nitroamino           CN(C)Cc1cccc(N[N+](=O)[O-])c1  [CH2]N(C)C + O=[N+]([O-])Nc1c[c]ccc1  96.2
methylsulfonyloxy    CN(C)Cc1cccc(OS(C)(=O)=O)c1    [CH2]N(C)C + CS(=O)(=O)Oc1c[c]ccc1    96.2
nitro                CN(C)Cc1cccc([N+](=O)[O-])c1   [CH2]N(C)C + O=[N+]([O-])c1c[c]ccc1   96.3

Proton affinity

substituent     molecule                         product                              proton affinity (kcal/mol)
nitro           CS(=O)(=O)c1cc([N+](=O)[O-])no1  CS(=O)(=O)c1cc([N+](=O)[O-])[nH+]o1  181.3
cyano           CS(=O)(=O)c1cc(C#N)no1           CS(=O)(=O)c1cc(C#N)[nH+]o1           181.7
fluoro          CS(=O)(=O)c1cc(F)no1             CS(=O)(=O)c1cc(F)[nH+]o1             187.8
methylsulfonyl  CS(=O)(=O)c1cc(S(C)(=O)=O)on1    CS(=O)(=O)c1cc(S(C)(=O)=O)o[nH+]1    190.2
hydroxy         CS(=O)(=O)c1cc(O)no1             CS(=O)(=O)c1cc(O)[nH+]o1             196.5
methyl          Cc1cc(S(C)(=O)=O)on1             Cc1cc(S(C)(=O)=O)o[nH+]1             200.2
vinyl           C=Cc1cc(S(C)(=O)=O)on1           C=Cc1cc(S(C)(=O)=O)o[nH+]1           200.6
methoxy         COc1cc(S(C)(=O)=O)on1            COc1cc(S(C)(=O)=O)o[nH+]1            201.0
methylthio      CSc1cc(S(C)(=O)=O)on1            CSc1cc(S(C)(=O)=O)o[nH+]1            201.2
isopropyl       CC(C)c1cc(S(C)(=O)=O)on1         CC(C)c1cc(S(C)(=O)=O)o[nH+]1         203.3
tert-butyl      CC(C)(C)c1cc(S(C)(=O)=O)on1      CC(C)(C)c1cc(S(C)(=O)=O)o[nH+]1      204.8
benzyl          CS(=O)(=O)c1cc(Cc2ccccc2)no1     CS(=O)(=O)c1cc(Cc2ccccc2)[nH+]o1     206.0